Deprotonation enthalpies (calculated, isolated molecules, 298.15 K, from a machine-learned potential, ±0.6 kcal/mol)

C#CCC=CC1CC1c1ccc(C)cc1:

ion formed: atom; deprotonation enthalpy (kcal/mol)
[C-]#CCC=CC1CC1c1ccc(C)cc1: C; 376.5

C=CC(OC(C)=O)c1ccc(OC)cc1:

C=CC(OC([CH2-])=O)c1ccc(OC)cc1: C; 367.7

C=CC(=O)CC(=O)c1ccc(C(F)(F)F)cc1:

C=CC(=O)[CH-]C(=O)c1ccc(C(F)(F)F)cc1: C; 330.3

C#CN1CC(CN)CC1=O:

C#CN1CC(CN)[CH-]C1=O: C; 362.3
[C-]#CN1CC(CN)CC1=O: C; 372.2
C#CN1CC(C[NH-])CC1=O: N; 381.1

C#CC1CC(Br)CCC1=O:

C#C[C-]1CC(Br)CCC1=O: C; 344.1
C#CC1CC(Br)C[CH-]C1=O: C; 355.4
[C-]#CC1CC(Br)CCC1=O: C; 364.7

COc1cccc(S(C)(=O)=O)c1N(C)C:

[CH2-]S(=O)(=O)c1cccc(OC)c1N(C)C: C; 367.1

CC1CC([N+](=O)[O-])C(=O)O1:

CC1C[C-]([N+](=O)[O-])C(=O)O1: C; 333.8